Bond dissociation enthalpies, computed (gas phase, 298.15 K, from a machine-learned potential, ±2 kJ/mol):

CS(=O)(=O)C1=CCCC1c1ccncc1

| bond | radicals formed | bond dissociation enthalpy (kJ/mol) |
| --- | --- | --- |
| C-S | [CH3] + O=[S](=O)C1=CCCC1c1ccncc1 | 305 |
| C-S | C[S](=O)=O + [C]1=CCCC1c1ccncc1 | 360 |
| C-C | CS(=O)(=O)C1=CCC[CH]1 + [c]1ccncc1 | 375 |
| C-H | [CH2]S(=O)(=O)C1=CCCC1c1ccncc1 + [H] | 436 |
| C-H | CS(=O)(=O)C1=[C]CCC1c1ccncc1 + [H] | 484 |
| C-H | CS(=O)(=O)C1=C[CH]CC1c1ccncc1 + [H] | 348 |
| C-H | CS(=O)(=O)C1=CC[CH]C1c1ccncc1 + [H] | 405 |
| C-H | CS(=O)(=O)C1=CCC[C]1c1ccncc1 + [H] | 341 |
| C-H | CS(=O)(=O)C1=CCCC1c1[c]cncc1 + [H] | 472 |
| C-H | CS(=O)(=O)C1=CCCC1c1c[c]ncc1 + [H] | 450 |

CS(=O)(=O)C1C=CCC1

| bond | radicals formed | bond dissociation enthalpy (kJ/mol) |
| --- | --- | --- |
| C-S | [CH3] + O=[S](=O)C1C=CCC1 | 295 |
| C-S | C[S](=O)=O + [CH]1C=CCC1 | 243 |
| C-H | [CH2]S(=O)(=O)C1C=CCC1 + [H] | 436 |
| C-H | CS(=O)(=O)[C]1C=CCC1 + [H] | 358 |
| C-H | CS(=O)(=O)C1[C]=CCC1 + [H] | 481 |
| C-H | CS(=O)(=O)C1C=[C]CC1 + [H] | 478 |
| C-H | CS(=O)(=O)C1C=C[CH]C1 + [H] | 352 |
| C-H | CS(=O)(=O)C1[CH]CC=C1 + [H] | 402 |

CS(=O)(=O)C1CCC=C1C(F)(F)F

| bond | radicals formed | bond dissociation enthalpy (kJ/mol) |
| --- | --- | --- |
| C-S | [CH3] + O=[S](=O)C1CCC=C1C(F)(F)F | 293 |
| C-S | C[S](=O)=O + FC(F)(F)C1=CCC[CH]1 | 238 |
| C-C | CS(=O)(=O)C1[C]=CCC1 + F[C](F)F | 467 |
| C-F | CS(=O)(=O)C1CCC=C1[C](F)F + [F] | 483 |
| C-H | [CH2]S(=O)(=O)C1CCC=C1C(F)(F)F + [H] | 436 |
| C-H | CS(=O)(=O)[C]1CCC=C1C(F)(F)F + [H] | 373 |
| C-H | CS(=O)(=O)C1[CH]CC=C1C(F)(F)F + [H] | 408 |
| C-H | CS(=O)(=O)C1C[CH]C=C1C(F)(F)F + [H] | 354 |
| C-H | CS(=O)(=O)C1CC[C]=C1C(F)(F)F + [H] | 483 |